## Calculated reaction enthalpies from bond strengths (gas phase, 298.15 K, bond dissociation enthalpies in kJ/mol, ±2 kJ/mol)

NCC1CCC(F)CC1 + hydrogen chloride (Cl) → NCCl + fluorocyclohexane (FC1CCCCC1)
Broken: C-C in NCC1CCC(F)CC1 341.9, Cl-H in hydrogen chloride (Cl) 431.1
Formed: C-Cl in NCCl 342.8, C-H in fluorocyclohexane (FC1CCCCC1) 415.6
ΔH = 773.0 - 758.4 = 14.6 kJ/mol